Geometry and vibrations, calculated (gas phase, Å, at the energy minimum):

**O=C(N[C@H]1CCCCCC[C@@H]1[C@H](O)Cl)[C@H]1CCCNCSC1, C16H29ClN2O2S**

Harmonic vibrations (cm^-1): 17, 22, 35, 55, 58, 76, 81, 101, 116, 126, 146, 180, 184, 218, 224, 240, 252, 266, 276, 287, 316, 325, 330, 353, 372, 378, 413, 428, 441, 448, 464, 470, 516, 571, 574, 577, 598, 630, 646, 670, 703, 721, 746, 756, 781, 783, 829, 849, 856, 869, 876, 894, 905, 948, 953, 957, 988, 1008, 1016, 1036, 1042, 1064, 1066, 1077, 1107, 1117, 1125, 1133, 1135, 1150, 1160, 1176, 1189, 1198, 1214, 1229, 1236, 1242, 1255, 1269, 1285, 1288, 1295, 1305, 1314, 1314, 1318, 1325, 1334, 1343, 1347, 1364, 1366, 1376, 1388, 1393, 1394, 1396, 1399, 1404, 1409, 1416, 1425, 1438, 1463, 1479, 1483, 1483, 1483, 1491, 1494, 1497, 1499, 1512, 1514, 1523, 1556, 1736, 3013, 3013, 3021, 3022, 3023, 3027, 3036, 3038, 3047, 3051, 3053, 3058, 3063, 3065, 3065, 3066, 3069, 3073, 3077, 3078, 3084, 3091, 3092, 3100, 3109, 3129, 3553, 3583, 3831
Zero-point energy: 1181.4 kJ/mol
Entropy at 298.15 K (vibrations below 60 cm^-1 counted as 60): 663.5 J/(mol K)
Rotational constants (GHz): 0.337, 0.150, 0.129

51
O=C(N[C@H]1CCCCCC[C@@H]1[C@H](O)Cl)[C@H]1CCCNCSC1 C16H29ClN2O2S
C 3.940 2.316 1.295
H -1.692 -4.734 -1.203
H -2.105 0.177 -2.347
H 2.865 4.027 0.543
C -2.029 -0.671 -1.664
H 4.709 2.844 1.862
H -2.684 -3.441 -1.819
H -2.217 -0.629 4.087
H -1.056 -1.527 1.080
C -0.890 -1.567 -2.138
O -1.443 2.570 -1.070
C -1.911 -0.076 -0.261
H 1.318 1.658 -2.412
H 4.498 2.678 -0.658
H 0.778 3.540 -0.819
C -0.520 1.933 -0.586
H -2.978 -1.202 -1.739
H -3.320 -4.256 0.436
H 0.576 3.048 1.549
H 3.714 1.400 1.846
C 4.237 0.661 -0.543
C -0.655 -2.854 -1.347
H -1.110 -1.841 -3.173
C 0.886 2.510 -0.474
C -3.077 -2.165 0.744
H 0.048 -3.461 -1.920
H -1.601 0.601 2.247
C 1.830 1.806 -1.461
H -1.750 -3.811 1.062
C 2.697 3.212 1.256
H -3.574 -2.303 1.704
H 2.636 3.688 2.237
N -0.669 0.671 -0.106
H -0.146 -2.638 -0.405
O -2.070 -1.123 3.277
H 4.559 -0.134 0.128
H 0.171 0.161 0.125
S 2.465 0.205 -0.906
H 2.692 2.442 -1.660
H -2.714 0.658 -0.169
C -1.923 -3.675 -1.070
C -2.254 -0.269 2.199
Cl -3.922 0.449 2.251
C 1.353 2.529 0.983
H 1.392 1.511 1.375
C -2.030 -1.055 0.916
H -3.854 -1.843 0.049
C -2.515 -3.525 0.332
H 0.041 -0.994 -2.171
H 4.780 0.567 -1.480
N 4.522 1.932 0.019

**O=C(N[C@H]1CCCCCCN1)c1cncc2c3c(ccc12)OCC3, C19H23N3O2**

Harmonic vibrations (cm^-1): 17, 26, 39, 63, 74, 99, 110, 146, 151, 176, 195, 212, 221, 237, 254, 258, 292, 299, 306, 347, 374, 398, 432, 455, 464, 476, 486, 492, 529, 551, 557, 609, 633, 660, 674, 700, 725, 746, 769, 779, 793, 794, 814, 840, 851, 853, 861, 878, 896, 912, 918, 929, 966, 969, 988, 998, 1011, 1022, 1022, 1043, 1051, 1067, 1083, 1118, 1128, 1134, 1142, 1170, 1176, 1186, 1193, 1217, 1229, 1246, 1251, 1256, 1274, 1286, 1292, 1296, 1305, 1309, 1322, 1348, 1351, 1369, 1379, 1391, 1395, 1400, 1403, 1406, 1410, 1422, 1440, 1449, 1481, 1483, 1488, 1492, 1494, 1497, 1502, 1518, 1524, 1527, 1545, 1557, 1615, 1629, 1666, 1713, 2968, 3006, 3031, 3032, 3038, 3044, 3044, 3058, 3060, 3060, 3063, 3078, 3080, 3086, 3088, 3101, 3142, 3152, 3169, 3208, 3232, 3548, 3638
Zero-point energy: 1052.3 kJ/mol
Entropy at 298.15 K (vibrations below 60 cm^-1 counted as 60): 613.5 J/(mol K)
Rotational constants (GHz): 0.759, 0.094, 0.089

47
O=C(N[C@H]1CCCCCCN1)c1cncc2c3c(ccc12)OCC3 C19H23N3O2
N 1.539 -2.672 -0.779
C -2.148 1.189 0.873
H 4.502 -2.448 0.839
C -1.246 2.909 2.350
H 1.192 0.482 -0.749
H 5.026 -1.596 -2.522
O -5.893 2.870 1.300
H -5.355 0.692 -0.205
C 2.298 -0.992 -2.456
H -3.878 4.983 2.017
H -3.080 -0.275 -0.409
C -3.249 0.606 0.191
O -1.161 -1.490 -0.080
H 3.762 -4.056 -1.240
C 3.900 -2.262 -0.052
H 3.248 -1.772 -4.215
H -6.274 4.723 2.101
C -5.714 3.832 2.368
H 2.416 -2.985 -3.262
H 2.998 -0.387 -1.875
H 0.678 -3.085 -0.445
C -0.809 0.717 0.775
H 0.354 -1.838 -2.187
H -3.907 4.127 3.560
C 3.054 -2.103 -3.193
H 2.392 -3.419 0.919
N -0.018 2.453 2.265
H 1.199 0.998 1.449
H 4.899 -3.169 -3.274
H -1.397 3.783 2.974
C -4.513 1.131 0.310
C 2.443 -2.491 0.348
C 4.381 -3.157 -1.202
H 4.072 -1.214 -0.304
H 5.400 -3.483 -0.990
C -0.464 -0.484 -0.050
H 2.120 -1.686 1.022
N 0.686 -0.387 -0.757
C -3.663 2.851 1.806
C -4.693 2.258 1.129
C 1.181 -1.510 -1.555
H -6.133 3.396 3.275
C -2.360 2.332 1.690
C 0.181 1.366 1.478
C -4.200 4.065 2.514
C 4.398 -2.492 -2.578
H 1.834 -0.313 -3.173